**Reaction thermochemistry (computed, gas phase, 298.15 K, ±0.6 kcal/mol)**

reaction,type,reaction enthalpy (kcal/mol),Gibbs energy of reaction (kcal/mol)
C1OC2CNCC2S1 + ClCl (chlorine) = ClC12CNCC1SCO2 + Cl (hydrogen chloride),chlorination of a saturated carbon,-35.0,-34.4
C1OC2CNCC2S1 + OO (hydrogen peroxide) = O=S1COC2CNCC21 + O (water),oxidation of the sulfur atom with hydrogen peroxide,-50.2,-49.0